**Enthalpies of isomers (calculated, gas phase, 298.15 K)**

C4H8O2 (±0.7 kJ/mol)

| isomer | enthalpy above the lowest of these (kJ/mol) |
| --- | --- |
| C/C(=C/O)CO | 0 |
| C/C(=C\O)CO | 4 |

C15H20N2S (±1.2 kJ/mol)

| isomer | enthalpy above the lowest of these (kJ/mol) |
| --- | --- |
| C(=N\[C@H]1CCCc2cnccc21)/C1CCSCC1 | 0 |
| C(=N/[C@H]1CCCc2cnccc21)/C1CCSCC1 | 19 |

C3H8N2OSi (±1.4 kJ/mol)

| isomer | enthalpy above the lowest of these (kJ/mol) |
| --- | --- |
| N#CC[SiH2]OCN | 0 |
| N#C[C@](N)(O)C[SiH3] | 138 |

C10H12BrNO (±2 kJ/mol)

| isomer | enthalpy above the lowest of these (kJ/mol) |
| --- | --- |
| Cc1ccc(C[C@H](Br)C(N)=O)cc1 | 0 |
| CC(=O)NCCc1cccc(Br)c1 | 25 |
| O=C(CBr)NCCc1ccccc1 | 31 |
| COc1ccc2c(n1)C[C@H](Br)CC2 | 56 |
| Nc1ccc(C[C@H](Br)CC=O)cc1 | 81 |

C6H9NO3 (±0.8 kJ/mol)

| isomer | enthalpy above the lowest of these (kJ/mol) |
| --- | --- |
| C=CC/C(=N/O)OC(C)=O | 0 |
| C=CC/C(=N\O)OC(C)=O | 4 |

C6H9NO (±0.8 kJ/mol)

| isomer | enthalpy above the lowest of these (kJ/mol) |
| --- | --- |
| C#CCCO/C=C\N | 0 |
| C#CCCO/C=C/N | 13 |

C5H8FN (±0.7 kJ/mol)

| isomer | enthalpy above the lowest of these (kJ/mol) |
| --- | --- |
| C=C(/C=C/F)CN | 0 |
| C=C(/C=C\F)CN | 1 |

C5H3ClN2OS (±1.9 kJ/mol)

| isomer | enthalpy above the lowest of these (kJ/mol) |
| --- | --- |
| O=Cc1cc(Cl)nnc1S | 0 |
| OC#Cc1nsc(CCl)n1 | 73 |